# Reaction enthalpies from bond strengths (calculated, isolated molecules, 298.15 K, bond dissociation enthalpies in kJ/mol, ±2 kJ/mol)

N#Cc1cocc1N + Br (hydrogen bromide) → Nc1cocc1Br + C#N (hydrogen cyanide)
Broken: C-C in N#Cc1cocc1N 594, Br-H in Br (hydrogen bromide) 365
Formed: C-Br in Nc1cocc1Br 367, C-H in C#N (hydrogen cyanide) 528
ΔH = 959 - 895 = 64 kJ/mol